# Reaction enthalpies from bond strengths, computed (isolated molecules, 298.15 K, bond dissociation enthalpies in kJ/mol, from a machine-learned potential, ±2 kJ/mol)

CC(=O)NC(C)=O + Cl -> CC(=O)Cl + CC(N)=O
Broken: C-N in CC(=O)NC(C)=O 418.0, Cl-H in Cl 431.1
Formed: C-Cl in CC(=O)Cl 352.4, N-H in CC(N)=O 466.9
ΔH = 849.1 - 819.3 = 29.8 kJ/mol

CC(=O)OC(=O)CBr + C -> COC(C)=O + O=CCBr
Broken: O-C in CC(=O)OC(=O)CBr 367.3, C-H in C 438.0
Formed: O-C in COC(C)=O 364.8, C-H in O=CCBr 371.0
ΔH = 805.3 - 735.8 = 69.5 kJ/mol

CC(=O)OC(=O)CC#N + O -> CO + N#CCC(=O)OC=O
Broken: C-C in CC(=O)OC(=O)CC#N 392.4, O-H in O 496.4
Formed: C-O in CO 384.1, C-H in N#CCC(=O)OC=O 412.1
ΔH = 888.8 - 796.2 = 92.6 kJ/mol

CC(=O)OC(=O)CC=O + F -> O=CF + CC(=O)OC(C)=O
Broken: C-C in CC(=O)OC(=O)CC=O 325.3, F-H in F 570.3
Formed: C-F in O=CF 504.0, C-H in CC(=O)OC(C)=O 408.7
ΔH = 895.6 - 912.7 = -17.1 kJ/mol